Relaxed molecules, calculated positions (bohr). Atoms in the order of the SMILES, hydrogens last

atom x y z
C1 0.378 -2.033 3.830
S2 1.080 0.932 2.334
O3 3.842 1.321 2.602
C4 0.532 -0.136 -0.853
C5 -2.212 -0.480 -1.560
C6 -2.219 1.478 -3.168
C7 0.538 2.115 -2.756
H8 -1.576 -2.555 3.453
H9 0.660 -1.771 5.846
H10 1.685 -3.452 3.112
H11 1.861 -1.666 -1.232
H12 -3.624 -1.828 -0.959
H13 -3.658 2.306 -4.356
H14 1.771 1.819 -4.375
H15 0.942 3.950 -1.916

Bonds of each atom but hydrogen, with their lengths:
C1: S2 3.394, H8 2.057, H9 2.052, H10 2.058
S2: C1 3.394, O3 2.802, C4 3.406
O3: S2 2.802
C4: S2 3.406, C5 2.854, C7 2.948, H11 2.062
C5: C4 2.854, C6 2.534, H12 2.043
C6: C5 2.534, C7 2.859, H13 2.041
C7: C4 2.948, C6 2.859, H14 2.056, H15 2.058

Double bonds: S2=O3, C5=C6

SMILES: C[S@@](=O)[C@H]1C=CC1


atom x y z
O1 2.646 3.802 -1.586
C2 1.621 1.885 -0.874
C3 1.382 -0.386 -2.460
C4 -0.328 -2.180 -1.881
C5 -1.944 -1.997 0.346
C6 -1.618 -0.143 2.037
C7 0.550 1.648 1.795
F8 -0.057 3.981 2.749
H9 2.460 -0.422 -4.193
H10 -0.595 -3.770 -3.139
H11 -3.433 -3.372 0.589
H12 -2.802 0.056 3.689
H13 2.121 0.899 2.931

Bonds of each atom but hydrogen, with their lengths:
O1: C2 2.287
C2: O1 2.287, C3 2.780, C7 2.886
C3: C2 2.780, C4 2.545, H9 2.041
C4: C3 2.545, C5 2.758, H10 2.045
C5: C4 2.758, C6 2.530, H11 2.041
C6: C5 2.530, C7 2.822, H12 2.042
C7: C2 2.886, C6 2.822, F8 2.593, H13 2.078
F8: C7 2.593

Double bonds: O1=C2, C3=C4, C5=C6

SMILES: O=C1C=CC=C[C@@H]1F